Heats of reaction (computed, isolated molecules, 298.15 K, from a machine-learned potential, ±0.04 eV)

reaction                                                                                     type                                             heat of reaction (eV)  ΔG (eV)  log10 K
CSc1cccc(C(=O)OCCl)c1 + O[N+](=O)[O-] → CSc1ccc([N+](=O)[O-])c(C(=O)OCCl)c1 + O              nitration of the aromatic ring with nitric acid  -1.086                 -0.999   16.9
CSc1cccc(C(=O)OCCl)c1 + ClCl → O=C(OCCl)c1cccc(SCCl)c1 + Cl                                  chlorination of a saturated carbon               -1.117                 -1.088   18.4
CCC[SiH2]c1ccc(C(F)(F)F)cc1 + ClCl → CCC[SiH2]c1ccc(C(F)(F)F)cc1Cl + Cl                      chlorination of the aromatic ring                -1.301                 -1.260   21.3
CCC[SiH2]c1ccc(C(F)(F)F)cc1 + O[N+](=O)[O-] → CCC[SiH2]c1ccc(C(F)(F)F)c([N+](=O)[O-])c1 + O  nitration of the aromatic ring with nitric acid  -0.963                 -0.882   14.9
CC(C)(C)CCCC[N+](=O)[O-] + ClCl → CC(C)(CCl)CCCC[N+](=O)[O-] + Cl                            chlorination of a saturated carbon               -1.275                 -1.236   20.9
CC(C)(C)CCCC[N+](=O)[O-] + C → CC(C)C + CCCCC[N+](=O)[O-]                                    exchange of groups with methane                  0.190                  0.086    -1.5
CSCNC(=O)c1cccc(C)c1 + ClCl → CSCNC(=O)c1cccc(CCl)c1 + Cl                                    chlorination of a saturated carbon               -1.170                 -1.115   18.8
CSCNC(=O)c1cccc(C)c1 + O[N+](=O)[O-] → CSCNC(=O)c1cccc(C)c1[N+](=O)[O-] + O                  nitration of the aromatic ring with nitric acid  -1.087                 -1.002   16.9